Tautomers (computed, gas phase, 298.15 K, machine-learned potential, ±0.3 kcal/mol):

tautomer A,tautomer B,ΔH (A to B) (kcal/mol),ΔG (A to B) (kcal/mol),B at equilibrium (%)
CN(C)C1CC(=O)N1,CN(C)C1C=C(O)N1,30.1,30.2,<1
CN(C)C1CC(=O)N1,CN(C)C1CC(O)=N1,15.2,15.6,<1
O=C(CF)NCCl,OC(=CF)NCCl,25.1,25.5,<1
O=C(CF)NCCl,OC(CF)=NCCl,16.6,16.6,<1